Distorted molecules: calculated positions (Å) and forces (eV/Å, ±0.009); atoms in the order of the SMILES, hydrogens last

**CS[C@@H]1CCC=C[C@@H]1NC(C)=O**

Energy above the relaxed shape: 4.731 eV

atom x y z Fx Fy Fz
C1 -0.375 -2.990 -0.328 1.280 1.321 -1.115
S2 -1.490 -1.745 0.180 0.887 1.500 1.298
C3 -0.212 -0.724 1.028 -8.425 7.823 -7.834
C4 -1.026 0.466 1.747 -2.624 -4.904 2.189
C5 -0.163 1.108 2.667 3.880 7.437 1.790
C6 1.209 1.680 2.034 -0.752 -4.137 -3.714
C7 1.631 1.049 0.847 -0.877 1.530 0.467
C8 0.684 0.034 -0.043 5.484 -3.347 10.722
N9 0.219 0.659 -1.017 -5.819 6.006 -9.809
C10 0.208 0.120 -2.359 -0.334 -2.596 2.354
C11 -0.588 0.751 -3.461 2.737 2.573 0.965
O12 0.798 -0.943 -2.493 0.014 0.749 -0.813
H13 -1.088 -3.632 -0.667 -1.208 -2.657 -1.359
H14 0.332 -2.688 -1.124 -0.556 -0.056 0.349
H15 0.150 -3.399 0.481 0.618 -0.638 1.178
H16 0.298 -1.152 1.651 5.477 -5.053 6.590
H17 -1.903 0.002 2.563 2.017 0.786 -2.651
H18 -1.590 1.119 1.134 -0.179 0.494 -1.023
H19 0.152 0.652 3.579 -0.267 -0.979 0.461
H20 -0.545 2.189 3.035 -0.033 -2.425 -0.511
H21 1.846 2.431 2.420 0.141 0.614 0.874
H22 2.546 1.408 0.249 -1.372 -0.531 1.119
H23 1.432 -0.689 -0.254 0.437 -0.728 -1.224
H24 -0.445 1.477 -0.891 1.380 -1.531 0.031
H25 -0.987 0.200 -4.249 -0.097 -1.673 -0.856
H26 0.199 1.444 -3.863 -0.791 -0.379 -0.263
H27 -1.344 1.397 -3.124 -1.018 0.805 0.791

Bond to hydrogen, length, relaxed length, force on H away from its neighbour:
C1–H13 1.018 1.087 2.976
C1–H14 1.107 1.088 -0.622
C1–H15 1.048 1.089 1.469
C3–H16 0.912 1.095 9.938
C4–H17 1.285 1.089 -3.345
C4–H18 1.058 1.094 0.993
C5–H19 1.067 1.095 0.733
C5–H20 1.204 1.090 -2.323
C6–H21 1.058 1.083 0.840
C7–H22 1.151 1.083 -1.838
C8–H23 1.061 1.090 1.047
N9–H24 1.061 1.004 -2.040
C11–H25 1.041 1.086 1.571
C11–H26 1.123 1.088 -0.694
C11–H27 1.050 1.088 1.482

**CO/C(=C/C#N)C1CC1**

Energy above the relaxed shape: 1.197 eV

atom x y z Fx Fy Fz
C1 1.217 1.554 -2.050 -0.004 -0.079 0.000
O2 0.483 1.517 -0.837 -0.378 0.004 0.616
C3 0.187 0.313 -0.312 1.184 -1.758 -1.897
C4 0.566 -0.847 -0.896 0.352 0.097 -0.577
C5 0.263 -2.125 -0.357 0.009 0.034 -0.020
N6 0.035 -3.186 0.050 -0.006 -0.045 0.013
C7 -0.549 0.294 0.895 -0.916 9.747 1.179
C8 -1.700 -0.414 1.364 -1.405 -2.143 -0.157
C9 -0.426 -0.392 2.142 0.836 -2.109 1.261
H10 1.339 2.604 -2.289 -0.012 -0.011 0.026
H11 2.195 1.087 -1.925 -0.001 -0.003 -0.004
H12 0.669 1.054 -2.849 0.006 -0.003 0.003
H13 1.127 -0.851 -1.815 0.035 -0.104 -0.053
H14 -0.724 1.553 1.144 0.535 -3.384 -0.774
H15 -2.572 0.062 1.782 0.108 0.304 -0.259
H16 -1.891 -1.284 0.757 -0.291 -0.419 0.417
H17 -0.413 0.100 3.102 0.177 0.290 -0.235
H18 0.223 -1.248 2.049 -0.230 -0.418 0.461

Bond to hydrogen, length, relaxed length, force on H away from its neighbour:
C1–H10 1.084 1.084 -0.018
C1–H11 1.091 1.091 0.000
C1–H12 1.090 1.090 -0.004
C4–H13 1.077 1.077 0.064
C7–H14 1.295 1.079 -3.510
C8–H15 1.078 1.078 -0.054
C8–H16 1.078 1.078 0.155
C9–H17 1.079 1.079 -0.075
C9–H18 1.078 1.078 0.154